Conformers (calculated, isolated molecules, atoms numbered as in the SMILES, hydrogens last, from a machine-learned potential, ±0.1 kcal/mol)

O=Cc1sc2ccccc2c1/C=N/[C@H]1CCc2ncsc2C1:

conformer	shape	energy above the lowest (kcal/mol)
1	O1-C2-C3-S4 -1°; C10-C11-C12-N13 -1°; C12-N13-C14-C15 121°	0.00
2	O1-C2-C3-S4 180°; C10-C11-C12-N13 -3°; C12-N13-C14-C15 114°	0.02
3	O1-C2-C3-S4 -180°; C10-C11-C12-N13 1°; C12-N13-C14-C15 122°	0.16
4	O1-C2-C3-S4 -5°; C10-C11-C12-N13 158°; C12-N13-C14-C15 118°	0.87

O=Cc1sc2ccccc2c1/C=N\[C@H]1CCc2ncsc2C1:

conformer	shape	energy above the lowest (kcal/mol)
1	O1-C2-C3-S4 0°; C10-C11-C12-N13 75°; C12-N13-C14-C15 110°	0.00
2	O1-C2-C3-S4 1°; C10-C11-C12-N13 -78°; C12-N13-C14-C15 133°	0.01
3	O1-C2-C3-S4 0°; C10-C11-C12-N13 76°; C12-N13-C14-C15 111°	1.03
4	O1-C2-C3-S4 -1°; C10-C11-C12-N13 103°; C12-N13-C14-C15 146°	1.50

O=Cc1sccc1OCC1CCCC1:

conformer	shape	energy above the lowest (kcal/mol)
1	O1-C2-C3-S4 0°; C6-C7-O8-C9 0°; C7-O8-C9-C10 -180°; O8-C9-C10-C11 57°	0.00
2	O1-C2-C3-S4 0°; C6-C7-O8-C9 -3°; C7-O8-C9-C10 -177°; O8-C9-C10-C11 -176°	0.03
3	O1-C2-C3-S4 0°; C6-C7-O8-C9 -1°; C7-O8-C9-C10 -179°; O8-C9-C10-C11 180°	0.25
4	O1-C2-C3-S4 0°; C6-C7-O8-C9 -1°; C7-O8-C9-C10 -179°; O8-C9-C10-C11 -59°	0.67
5	O1-C2-C3-S4 0°; C6-C7-O8-C9 14°; C7-O8-C9-C10 73°; O8-C9-C10-C11 177°	0.82